## Tautomeric equilibria, calculated (isolated molecules, 298.15 K, ±1.5 kJ/mol)

tautomer A	tautomer B	ΔH (A to B) (kJ/mol)	ΔG (A to B) (kJ/mol)
C[Si](C)(C)NC(N)=O	C[Si](C)(C)N=C(N)O	66.9	68.4
C[Si](C)(C)NC(N)=O	C[Si](C)(C)NC(=N)O	67.7	67.8